**Reaction enthalpies from bond strengths, calculated (isolated molecules, 298.15 K, bond dissociation enthalpies in kJ/mol, from a machine-learned potential, ±3 kJ/mol)**

O=[N+]([O-])c1ccc(CC(CO)c2ccco2)cc1 + N → Nc1ccco1 + O=[N+]([O-])c1ccc(CCCO)cc1: ΔH 37.4 kJ/mol
  broken: C-C in O=[N+]([O-])c1ccc(CC(CO)c2ccco2)cc1 471.4, N-H in N 448.6
  formed: C-N in Nc1ccco1 464.3, C-H in O=[N+]([O-])c1ccc(CCCO)cc1 418.3